Computed reaction thermochemistry (isolated molecules, 298.15 K, from a machine-learned potential, ±3 kJ/mol)

reaction: reaction enthalpy (kJ/mol) | ΔG (kJ/mol)
COC(=O)c1ccc(Cc2ccccc2)o1 + C → COC(=O)c1ccc(C)o1 + Cc1ccccc1: 9 | -5
COC(=O)c1ccc(Cc2ccccc2)o1 + O[N+](=O)[O-] → COC(=O)c1ccc(Cc2ccc([N+](=O)[O-])cc2)o1 + O: -126 | -119
COC(=O)c1ccc(Cc2ccccc2)o1 + O[N+](=O)[O-] → COC(=O)c1ccc(Cc2ccccc2[N+](=O)[O-])o1 + O: -118 | -109
COC(=O)c1ccc(Cc2ccccc2)o1 + ClCl → COC(=O)c1ccc(Cc2ccccc2Cl)o1 + Cl: -123 | -119
COC(=O)c1ccc(Cl)o1 + O[N+](=O)[O-] → COC(=O)c1oc(Cl)cc1[N+](=O)[O-] + O: -80 | -75
COC(=O)c1ccc(Cl)o1 + ClCl → COC(=O)c1oc(Cl)cc1Cl + Cl: -101 | -99
COC(=O)c1ccc(Cl)o1 + C → COC=O + Cc1ccc(Cl)o1: 24 | 15
COC(=O)c1ccc(Cl)o1 + O → CO + O=C(O)c1ccc(Cl)o1: 22 | 17
COC(=O)c1ccc(N)o1 + ClCl → Nc1ccc(C(=O)OCCl)o1 + Cl: -118 | -115
COC(=O)c1ccc(N)o1 + O → CO + Nc1ccc(C(=O)O)o1: 19 | 15
COC(=O)c1ccc(N)o1 + ClCl → COC(=O)c1oc(N)cc1Cl + Cl: -105 | -103
COC(=O)c1ccc(N)o1 + O[N+](=O)[O-] → COC(=O)c1cc([N+](=O)[O-])c(N)o1 + O: -139 | -133
COC(=O)c1ccc(O)o1 + ClCl → COC(=O)c1cc(Cl)c(O)o1 + Cl: -104 | -102
COC(=O)c1ccc(O)o1 + C → COC=O + Cc1ccc(O)o1: 34 | 23
COC(=O)c1ccc(O)o1 + O → CO + O=C(O)c1ccc(O)o1: 20 | 16
COC(=O)c1ccc(O)o1 + ClCl → COC(=O)c1oc(O)cc1Cl + Cl: -104 | -102